Computed conformers (isolated molecules, atoms numbered as in the SMILES, hydrogens last, ±0.1 kcal/mol)

C=C(C)CC(=O)O/N=C\C1CC1:

{"conformer": "1", "shape": "C1-C2-C4-C5 114°; C2-C4-C5-O6 -2°; C4-C5-O7-N8 1°; C5-O7-N8-C9 -179°; N8-C9-C10-C11 -147°", "delta_e_kcal_per_mol": 0.00}
{"conformer": "2", "shape": "C1-C2-C4-C5 123°; C2-C4-C5-O6 112°; C4-C5-O7-N8 -180°; C5-O7-N8-C9 -174°; N8-C9-C10-C11 -145°", "delta_e_kcal_per_mol": 0.53}

C=C(C)CC(=O)O/N=C\CCO:

{"conformer": "1", "shape": "C1-C2-C4-C5 113°; C2-C4-C5-O6 -2°; C4-C5-O7-N8 -1°; C5-O7-N8-C9 177°; N8-C9-C10-C11 83°", "delta_e_kcal_per_mol": 0.00}
{"conformer": "2", "shape": "C1-C2-C4-C5 115°; C2-C4-C5-O6 94°; C4-C5-O7-N8 -6°; C5-O7-N8-C9 175°; N8-C9-C10-C11 82°", "delta_e_kcal_per_mol": 0.48}
{"conformer": "3", "shape": "C1-C2-C4-C5 114°; C2-C4-C5-O6 87°; C4-C5-O7-N8 179°; C5-O7-N8-C9 -172°; N8-C9-C10-C11 108°", "delta_e_kcal_per_mol": 0.96}

C=C(C)CC(=O)O/N=C\CN:

{"conformer": "1", "shape": "C1-C2-C4-C5 115°; C2-C4-C5-O6 -4°; C4-C5-O7-N8 3°; C5-O7-N8-C9 -177°; N8-C9-C10-N11 172°", "delta_e_kcal_per_mol": 0.00}
{"conformer": "2", "shape": "C1-C2-C4-C5 113°; C2-C4-C5-O6 -3°; C4-C5-O7-N8 2°; C5-O7-N8-C9 -178°; N8-C9-C10-N11 -68°", "delta_e_kcal_per_mol": 0.34}
{"conformer": "3", "shape": "C1-C2-C4-C5 -122°; C2-C4-C5-O6 -109°; C4-C5-O7-N8 -179°; C5-O7-N8-C9 173°; N8-C9-C10-N11 70°", "delta_e_kcal_per_mol": 0.83}
{"conformer": "4", "shape": "C1-C2-C4-C5 -116°; C2-C4-C5-O6 6°; C4-C5-O7-N8 180°; C5-O7-N8-C9 -178°; N8-C9-C10-N11 -69°", "delta_e_kcal_per_mol": 0.98}
{"conformer": "5", "shape": "C1-C2-C4-C5 86°; C2-C4-C5-O6 -141°; C4-C5-O7-N8 180°; C5-O7-N8-C9 167°; N8-C9-C10-N11 -65°", "delta_e_kcal_per_mol": 1.08}

C=C(C)CC(=O)O/N=C/O:

{"conformer": "1", "shape": "C1-C2-C4-C5 -116°; C2-C4-C5-O6 -86°; C4-C5-O7-N8 -177°; C5-O7-N8-C9 172°; N8-C9-O10-H19 0°", "delta_e_kcal_per_mol": 0.00}
{"conformer": "2", "shape": "C1-C2-C4-C5 113°; C2-C4-C5-O6 -4°; C4-C5-O7-N8 178°; C5-O7-N8-C9 -179°; N8-C9-O10-H19 0°", "delta_e_kcal_per_mol": 0.05}
{"conformer": "3", "shape": "C1-C2-C4-C5 117°; C2-C4-C5-O6 -15°; C4-C5-O7-N8 176°; C5-O7-N8-C9 172°; N8-C9-O10-H19 0°", "delta_e_kcal_per_mol": 0.06}
{"conformer": "4", "shape": "C1-C2-C4-C5 108°; C2-C4-C5-O6 41°; C4-C5-O7-N8 -177°; C5-O7-N8-C9 -176°; N8-C9-O10-H19 0°", "delta_e_kcal_per_mol": 0.34}

C=C(C)CC(=O)O/N=C\O:

{"conformer": "1", "shape": "C1-C2-C4-C5 112°; C2-C4-C5-O6 -2°; C4-C5-O7-N8 -1°; C5-O7-N8-C9 179°; N8-C9-O10-H19 0°", "delta_e_kcal_per_mol": 0.00}
{"conformer": "2", "shape": "C1-C2-C4-C5 120°; C2-C4-C5-O6 124°; C4-C5-O7-N8 -179°; C5-O7-N8-C9 -167°; N8-C9-O10-H19 1°", "delta_e_kcal_per_mol": 0.50}
{"conformer": "3", "shape": "C1-C2-C4-C5 19°; C2-C4-C5-O6 -103°; C4-C5-O7-N8 2°; C5-O7-N8-C9 -173°; N8-C9-O10-H19 0°", "delta_e_kcal_per_mol": 0.60}
{"conformer": "4", "shape": "C1-C2-C4-C5 114°; C2-C4-C5-O6 90°; C4-C5-O7-N8 -4°; C5-O7-N8-C9 178°; N8-C9-O10-H19 0°", "delta_e_kcal_per_mol": 0.61}
{"conformer": "5", "shape": "C1-C2-C4-C5 115°; C2-C4-C5-O6 -5°; C4-C5-O7-N8 179°; C5-O7-N8-C9 -179°; N8-C9-O10-H19 0°", "delta_e_kcal_per_mol": 0.99}

C=C(C)CC(=O)O/N=C/OC(F)(F)F:

{"conformer": "1", "shape": "C1-C2-C4-C5 -116°; C2-C4-C5-O6 -89°; C4-C5-O7-N8 -178°; C5-O7-N8-C9 172°; N8-C9-O10-C11 -1°", "delta_e_kcal_per_mol": 0.00}
{"conformer": "2", "shape": "C1-C2-C4-C5 -113°; C2-C4-C5-O6 4°; C4-C5-O7-N8 -179°; C5-O7-N8-C9 179°; N8-C9-O10-C11 0°", "delta_e_kcal_per_mol": 0.04}
{"conformer": "3", "shape": "C1-C2-C4-C5 114°; C2-C4-C5-O6 90°; C4-C5-O7-N8 178°; C5-O7-N8-C9 -172°; N8-C9-O10-C11 -179°", "delta_e_kcal_per_mol": 0.22}
{"conformer": "4", "shape": "C1-C2-C4-C5 115°; C2-C4-C5-O6 -11°; C4-C5-O7-N8 178°; C5-O7-N8-C9 -179°; N8-C9-O10-C11 179°", "delta_e_kcal_per_mol": 0.25}